Enthalpies of isomers of C9H8F3NO, calculated (gas phase, 298.15 K, ±0.2 kcal/mol):

| isomer | ΔH relative to the lowest isomer listed (kcal/mol) |
| --- | --- |
| FC(F)(F)OC/N=C/c1ccccc1 | 0.0 |
| FC(F)(F)OC/N=C\c1ccccc1 | 7.0 |